Reaction energies, calculated (isolated molecules, 298.15 K, machine-learned potential, ±2 kJ/mol)

reaction	type	heat of reaction (kJ/mol)	Gibbs energy of reaction (kJ/mol)
CC(F)C=O + hydrogen, [H][H] = CC(F)CO	reverse of the loss of hydrogen from the alcohol	-88.6	-49.8
CC(S)C(O)Cl + hydrogen chloride, Cl = CC(S)CO + chlorine, ClCl	reverse of the chlorination of a saturated carbon	144.7	140.6
CCC(N)CO + hydrogen bromide, Br = CCC(Br)CO + ammonia, N	reverse of the exchange of bromine for amino	-19.4	-22.2
CCCC(C)Br + methanol, CO = CCCC(Br)CO + methane, C	reverse of the exchange of groups with methane	-27.6	-18.8